Enthalpies of homolysis (calculated, gas phase, 298.15 K, some bonds left out, ±0.7 kcal/mol):

**CP(C)c1ncsn1**

bond  radicals formed         enthalpy of homolysis (kcal/mol)
C-P   [CH3] + C[P]c1ncsn1     72.1
C-P   C[P]C + [c]1ncsn1       88.4
C-H   [CH2]P(C)c1ncsn1 + [H]  98.3
C-H   CP(C)c1n[c]sn1 + [H]    112.3

**CP(C)c1nn[nH]c1C(=O)OCn1nnc([N+](=O)[O-])n1**

bond  radicals formed                                        enthalpy of homolysis (kcal/mol)
C-P   [CH3] + C[P]c1nn[nH]c1C(=O)OCn1nnc([N+](=O)[O-])n1     71.7
C-O   CP(C)c1nn[nH]c1C([O])=O + [CH2]n1nnc([N+](=O)[O-])n1   83.9
C-P   C[P]C + O=C(OCn1nnc([N+](=O)[O-])n1)c1[c]nn[nH]1       96.0
C-H   CP(C)c1nn[nH]c1C(=O)O[CH]n1nnc([N+](=O)[O-])n1 + [H]   96.5
C-H   [CH2]P(C)c1nn[nH]c1C(=O)OCn1nnc([N+](=O)[O-])n1 + [H]  98.9
C-O   CP(C)c1nn[nH]c1[C]=O + [O]Cn1nnc([N+](=O)[O-])n1       99.4
N-H   CP(C)C1=C(C(=O)OCn2nnc([N+](=O)[O-])n2)[N]N=N1 + [H]   100.1
C-N   [CH2]OC(=O)c1[nH]nnc1P(C)C + O=[N+]([O-])C1=N[N]N=N1   102.2
C-C   CP(C)c1[c][nH]nn1 + O=[C]OCn1nnc([N+](=O)[O-])n1       116.7

**CP(C)c1nn[nH]n1**

bond  radicals formed            enthalpy of homolysis (kcal/mol)
C-P   [CH3] + C[P]c1nn[nH]n1     71.8
C-P   C[P]C + [c]1nn[nH]n1       95.4
C-H   [CH2]P(C)c1nn[nH]n1 + [H]  98.7
N-H   CP(C)C1=N[N]N=N1 + [H]     101.6

**CP(C)c1nnc(C(=O)OC2CC2Br)c2ccccc12**

bond  radicals formed                               enthalpy of homolysis (kcal/mol)
C-P   [CH3] + C[P]c1nnc(C(=O)OC2CC2Br)c2ccccc12     71.2
C-Br  CP(C)c1nnc(C(=O)OC2[CH]C2)c2ccccc12 + [Br]    76.9
C-P   C[P]C + O=C(OC1CC1Br)c1nn[c]c2ccccc12         81.5
C-O   CP(C)c1nnc([C]=O)c2ccccc12 + [O]C1CC1Br       86.1
C-O   CP(C)c1nnc(C([O])=O)c2ccccc12 + BrC1[CH]C1    94.7
C-C   CP(C)c1nn[c]c2ccccc12 + O=[C]OC1CC1Br         97.6
C-H   [CH2]P(C)c1nnc(C(=O)OC2CC2Br)c2ccccc12 + [H]  98.0
C-H   CP(C)c1nnc(C(=O)OC2C[C]2Br)c2ccccc12 + [H]    105.7
C-H   CP(C)c1nnc(C(=O)O[C]2CC2Br)c2ccccc12 + [H]    105.9
C-H   CP(C)c1nnc(C(=O)OC2[CH]C2Br)c2ccccc12 + [H]   107.9
C-H   CP(C)c1nnc(C(=O)OC2CC2Br)c2ccc[c]c12 + [H]    112.7
C-H   CP(C)c1nnc(C(=O)OC2CC2Br)c2cc[c]cc12 + [H]    112.8
C-H   CP(C)c1nnc(C(=O)OC2CC2Br)c2c[c]ccc12 + [H]    112.8
C-H   CP(C)c1nnc(C(=O)OC2CC2Br)c2[c]cccc12 + [H]    113.6

**CP(C)c1nnc(CNC2CCNC2)n1C(F)F**

bond  radicals formed                         enthalpy of homolysis (kcal/mol)
C-P   [CH3] + C[P]c1nnc(CNC2CCNC2)n1C(F)F     71.2
C-N   [CH2]c1nnc(P(C)C)n1C(F)F + [NH]C1CCNC1  71.7
C-H   CP(C)c1nnc([CH]NC2CCNC2)n1C(F)F + [H]   79.2
C-N   CP(C)c1nnc(C[NH])n1C(F)F + [CH]1CCNC1   83.6
C-N   CP(C)C1=NN=C(CNC2CCNC2)[N]1 + F[CH]F    85.4
C-H   CP(C)c1nnc(CNC2[CH]NCC2)n1C(F)F + [H]   89.5
C-H   CP(C)c1nnc(CNC2C[CH]NC2)n1C(F)F + [H]   91.0
C-H   CP(C)c1nnc(CN[C]2CCNC2)n1C(F)F + [H]    91.3
N-H   CP(C)c1nnc(CNC2CC[N]C2)n1C(F)F + [H]    91.5
C-P   C[P]C + FC(F)n1[c]nnc1CNC1CCNC1         91.9
N-H   CP(C)c1nnc(C[N]C2CCNC2)n1C(F)F + [H]    96.0
C-H   CP(C)c1nnc(CNC2[CH]CNC2)n1C(F)F + [H]   97.7
C-H   [CH2]P(C)c1nnc(CNC2CCNC2)n1C(F)F + [H]  98.7
C-H   CP(C)c1nnc(CNC2CCNC2)n1[C](F)F + [H]    102.8
C-C   CP(C)c1nn[c]n1C(F)F + [CH2]NC1CCNC1     104.8
C-F   CP(C)c1nnc(CNC2CCNC2)n1[CH]F + [F]      118.4

**CP(C)c1nnc2ncc(Cl)cc2c1C#Cc1ccnnn1**

bond  radicals formed                               enthalpy of homolysis (kcal/mol)
C-P   [CH3] + C[P]c1nnc2ncc(Cl)cc2c1C#Cc1ccnnn1     70.5
C-P   C[P]C + Clc1cnc2nn[c]c(C#Cc3ccnnn3)c2c1       86.0
C-Cl  CP(C)c1nnc2nc[c]cc2c1C#Cc1ccnnn1 + [Cl]       96.3
C-H   [CH2]P(C)c1nnc2ncc(Cl)cc2c1C#Cc1ccnnn1 + [H]  97.8
C-H   CP(C)c1nnc2n[c]c(Cl)cc2c1C#Cc1ccnnn1 + [H]    107.4
C-H   CP(C)c1nnc2ncc(Cl)cc2c1C#Cc1c[c]nnn1 + [H]    107.8
C-H   CP(C)c1nnc2ncc(Cl)cc2c1C#Cc1[c]cnnn1 + [H]    112.5
C-H   CP(C)c1nnc2ncc(Cl)[c]c2c1C#Cc1ccnnn1 + [H]    115.4
C-C   [C]#Cc1c(P(C)C)nnc2ncc(Cl)cc12 + [c]1ccnnn1   134.4
C-C   CP(C)c1[c]c2cc(Cl)cnc2nn1 + [C]#Cc1ccnnn1     139.6

**CP(C)c1nncc([Si](C)(C)CF)c1C(F)(F)F**

bond  radicals formed                                enthalpy of homolysis (kcal/mol)
C-P   [CH3] + C[P]c1nncc([Si](C)(C)CF)c1C(F)(F)F     71.8
C-P   C[P]C + C[Si](C)(CF)c1cnn[c]c1C(F)(F)F         79.4
C-Si  C[Si](C)c1cnnc(P(C)C)c1C(F)(F)F + [CH2]F       85.2
C-Si  C[Si](CF)c1cnnc(P(C)C)c1C(F)(F)F + [CH3]       91.7
C-H   CP(C)c1nncc([Si](C)(C)[CH]F)c1C(F)(F)F + [H]   94.6
C-H   [CH2]P(C)c1nncc([Si](C)(C)CF)c1C(F)(F)F + [H]  98.6
C-C   CP(C)c1[c]c([Si](C)(C)CF)cnn1 + F[C](F)F       99.8
C-Si  CP(C)c1nnc[c]c1C(F)(F)F + C[Si](C)CF           100.6
C-H   [CH2][Si](C)(CF)c1cnnc(P(C)C)c1C(F)(F)F + [H]  101.1
C-F   [CH2][Si](C)(C)c1cnnc(P(C)C)c1C(F)(F)F + [F]   104.4
C-H   CP(C)c1nn[c]c([Si](C)(C)CF)c1C(F)(F)F + [H]    108.4
C-F   CP(C)c1nncc([Si](C)(C)CF)c1[C](F)F + [F]       116.3